Computed effects of one substituent (isolated molecules, 298.15 K, ±2 kJ/mol):

Bond dissociation enthalpy:

| substituent | molecule | product | bond dissociation enthalpy (kJ/mol) |
| --- | --- | --- | --- |
| aminomethyl | COOCC(=O)NCCN | COOC[C]=O + [NH]CCN | 416 |
| carbamoyl | COOCC(=O)NCC(N)=O | COOC[C]=O + [NH]CC(N)=O | 412 |
| methoxy | COCNC(=O)COOC | COC[NH] + COOC[C]=O | 417 |
| H | CNC(=O)COOC | C[NH] + COOC[C]=O | 414 |
| isopropyl | COOCC(=O)NCC(C)C | COOC[C]=O + CC(C)C[NH] | 416 |

Deprotonation enthalpy:

| substituent | molecule | product | deprotonation enthalpy (kJ/mol) |
| --- | --- | --- | --- |
| nitro | O=[N+]([O-])CCCCCO | O=[N+]([O-])[CH-]CCCCO | 1480 |
| cyano | N#CCCCCCO | N#C[CH-]CCCCO | 1555 |
| acetyl | CC(=O)CCCCCO | CC(=O)[CH-]CCCCO | 1477 |
| methylsulfonyl | CS(=O)(=O)CCCCCO | CS(=O)(=O)[CH-]CCCCO | 1508 |
| formyl | O=CCCCCCO | O=C[CH-]CCCCO | 1461 |